## Electron affinities of radicals, calculated (isolated molecules, 298.15 K, ±0.6 kcal/mol)

radical: anion; electron affinity (kcal/mol)
[C]#CCOC(=O)C(N)OC(C)=O: [C-]#CCOC(=O)C(N)OC(C)=O; 80.5
C#CCOC(=O)[C](N)OC(C)=O: C#CCOC(=O)[C-](N)OC(C)=O; 34.7
C#CCOC(=O)C(N)OC([CH2])=O: C#CCOC(=O)C(N)OC([CH2-])=O; 51.8
NCc1cc(S(=O)(=O)c2nncs2)oc1[O]: NCc1cc(S(=O)(=O)c2nncs2)oc1[O-]; 71.3
[CH2]C(=O)NCC=CC(=O)C[N+](=O)[O-]: [CH2-]C(=O)NCC=CC(=O)C[N+](=O)[O-]; 48.0
CC(=O)[N]CC=CC(=O)C[N+](=O)[O-]: CC(=O)[N-]CC=CC(=O)C[N+](=O)[O-]; 77.6
[O]C(=O)CNC(=O)OCC(F)(F)F: O=C([O-])CNC(=O)OCC(F)(F)F; 97.5
O=C(O)[CH]NC(=O)OCC(F)(F)F: O=C(O)[CH-]NC(=O)OCC(F)(F)F; 45.3
O=C(O)C[N]C(=O)OCC(F)(F)F: O=C(O)C[N-]C(=O)OCC(F)(F)F; 90.0
[CH2]C(=O)OC(C=C)c1ccc(N)cc1: C=CC(OC([CH2-])=O)c1ccc(N)cc1; 43.7
C=CC(OC(C)=O)c1ccc([NH])cc1: C=CC(OC(C)=O)c1ccc([NH-])cc1; 43.9
[O]C=COCc1cccs1: [O-]C=COCc1cccs1; 39.9